Geometry, computed (isolated molecules, Å, at the energy minimum)

FC[C@@H](Cl)Cc1ccc(Cl)cc1, C9H9Cl2F:

21
FC[C@@H](Cl)Cc1ccc(Cl)cc1 C9H9Cl2F
C 0.446 0.509 -0.122
H 1.566 1.120 3.035
Cl -2.725 1.074 0.435
H -2.511 0.937 -1.885
H -0.130 0.787 -2.157
C -1.923 0.526 -1.069
C 1.448 0.627 2.082
C -2.025 -0.984 -1.076
C -0.493 1.053 -1.163
H -3.066 -1.300 -1.062
C 1.173 -0.657 -0.367
H -1.492 -1.413 -0.230
H 2.590 -2.087 0.400
F -1.443 -1.457 -2.245
Cl 3.218 -1.186 3.016
H 1.069 -1.159 -1.320
C 2.028 -1.186 0.593
H 0.047 2.049 1.317
H -0.531 2.140 -1.108
C 0.599 1.143 1.111
C 2.155 -0.537 1.813

Rotational constants (GHz): 1.315, 0.355, 0.311

O[C@@H](c1cnnnc1)c1cnn[nH]1, C6H6N6O:

19
O[C@@H](c1cnnnc1)c1cnn[nH]1 C6H6N6O
C -0.690 0.140 0.724
C 0.141 1.130 -0.056
C -1.381 -2.129 -0.406
N 0.518 -3.161 -0.262
H 0.911 2.257 1.615
O -0.299 0.250 2.083
H -1.744 0.412 0.604
N 1.591 3.013 -0.171
N -0.707 -3.281 -0.681
H -0.303 0.365 -2.032
H -2.417 -2.005 -0.665
H 1.514 -1.655 0.677
C -0.527 -1.252 0.211
C 0.212 1.110 -1.439
N 1.602 2.939 -1.488
C 0.876 2.136 0.543
H -0.858 -0.332 2.603
N 0.924 2.000 -2.131
N 0.637 -1.937 0.272

Rotational constants (GHz): 1.753, 0.521, 0.455

CCC[C@@H](C)OC(=O)CC(C)(C)C, C11H22O2:

35
CCC[C@@H](C)OC(=O)CC(C)(C)C C11H22O2
H 1.080 -0.585 3.689
H 3.392 1.643 1.809
C 1.676 0.293 3.438
C 1.822 -0.463 1.068
H -2.097 -0.864 -3.068
C 2.344 1.906 1.662
H -0.720 0.978 -2.043
H -2.629 2.269 -1.158
H -0.014 -1.834 -1.064
H -0.642 0.243 2.202
H -0.246 1.959 2.407
C -0.425 1.343 0.398
C -1.694 -0.945 -2.054
H 2.859 -0.759 1.231
H 1.713 -0.194 0.017
O -1.108 0.313 -0.134
H 1.397 1.100 4.116
C -0.409 -1.758 -2.078
C -0.624 -3.151 -2.653
C -2.794 1.276 -1.568
H 1.185 -1.328 1.263
H -3.580 0.779 -1.001
H 0.342 -1.227 -2.668
H -3.126 1.380 -2.601
C -0.033 1.063 1.824
O -0.150 2.348 -0.210
H -1.358 -3.703 -2.067
H 2.109 2.745 2.318
H -0.991 -3.098 -3.679
H 0.301 -3.726 -2.659
C 1.459 0.704 1.983
H 2.208 2.238 0.634
H 2.726 0.053 3.613
H -2.450 -1.460 -1.455
C -1.521 0.459 -1.514

Rotational constants (GHz): 1.082, 0.444, 0.354